## Reaction enthalpies from bond strengths (calculated, isolated molecules, 298.15 K, bond dissociation enthalpies in kJ/mol, ±2 kJ/mol)

CC(=O)Oc1cccnc1F + chloromethane, CCl -> methane, C + CC(=O)Oc1ccc(Cl)nc1F: ΔH -21.1 kJ/mol
  broken: H-C in CC(=O)Oc1cccnc1F 458.7, C-Cl in chloromethane, CCl 349.7
  formed: H-C in methane, C 438.0, C-Cl in CC(=O)Oc1ccc(Cl)nc1F 391.5